Calculated positions (Å), relaxed molecules. Atoms in no particular order

atom x y z
C1 0.333 -0.637 1.196
C2 -0.596 -0.721 -1.021
H3 -0.881 -1.215 -3.103
H4 -0.560 -2.386 0.327
F5 2.058 0.690 2.896
H6 -0.484 1.098 -2.157
C7 1.325 1.474 2.099
H8 0.573 -1.121 2.130
C9 -0.304 -1.347 0.185
F10 -1.168 -2.812 -1.950
C11 0.672 0.695 0.995
C12 0.378 1.326 -0.210
C13 -0.254 0.614 -1.218
Cl14 -3.015 -1.059 -2.179
H15 0.654 2.359 -0.361
F16 0.417 2.081 2.875
F17 2.131 2.429 1.624
C18 -1.281 -1.466 -2.124

SMILES: F[C@@H](Cl)c1ccc(C(F)(F)F)cc1

atom x y z
C1 -0.353 -0.871 2.422
H2 -1.117 -0.638 3.166
C3 1.996 -0.096 0.370
H4 -0.808 1.378 -3.101
H5 0.397 1.718 1.957
C6 -0.117 -0.432 -2.379
H7 2.397 -0.897 -1.627
H8 2.755 0.847 -1.552
H9 -1.264 -0.020 -4.012
N10 -0.840 0.382 -3.196
H11 -0.399 -1.941 2.212
C12 -0.575 -0.058 1.147
H13 2.115 0.867 0.865
C14 -1.936 -0.408 0.546
H15 -1.984 -1.464 0.281
O16 -0.055 -1.634 -2.558
H17 -2.737 -0.195 1.256
H18 -2.126 0.174 -0.358
C19 2.129 0.049 -1.161
H20 0.433 -1.518 -0.056
H21 0.337 1.305 -1.173
H22 2.622 -0.834 0.867
C23 -0.547 1.428 1.496
C24 0.509 -0.446 0.145
C25 0.595 0.247 -1.239
H26 -1.344 1.656 2.204
H27 0.622 -0.653 2.859
H28 -0.704 2.053 0.616

SMILES: CC(C)(C)[C@@H]1CC[C@H]1C(N)=O

atom x y z
N1 -2.023 0.621 -2.409
Br2 -0.456 -1.906 3.317
C3 0.181 -0.930 1.872
N4 1.415 -0.507 1.866
H5 0.609 1.865 -1.204
O6 1.544 0.178 0.654
C7 0.350 0.814 -1.327
C8 -0.971 0.713 -1.943
C9 -0.546 -0.563 0.709
C10 0.374 0.126 -0.003
H11 1.092 0.369 -1.990
H12 -1.567 -0.780 0.458

SMILES: N#CCc1cc(Br)no1

atom x y z
H1 0.894 -0.599 -1.683
H2 4.354 -0.345 0.015
H3 -4.509 3.359 1.688
P4 2.144 -1.320 0.259
H5 3.316 0.137 -1.341
C6 0.147 0.631 -0.072
H7 -1.579 0.685 -1.347
H8 -0.308 -2.547 0.160
C9 -1.371 0.576 -0.278
C10 -1.694 -0.864 0.138
C11 0.646 -0.714 -0.623
H12 3.612 -3.057 -0.598
H13 -0.839 -2.084 -1.446
H14 0.347 0.708 1.001
C15 -2.710 2.437 1.083
H16 0.609 1.487 -0.560
H17 -2.681 -1.186 -0.189
H18 -3.235 3.359 2.905
H19 2.713 -2.297 -1.925
H20 3.135 0.904 0.250
H21 -3.136 4.453 1.528
C22 3.347 -0.033 -0.263
C23 -0.553 -1.691 -0.472
C24 2.644 -2.659 -0.898
H25 -1.667 -0.920 1.227
H26 1.919 -3.472 -0.856
C27 -2.112 1.597 0.456
C28 -3.435 3.454 1.840

SMILES: CC#C[C@@H]1CC[C@H](P(C)C)C1